## Calculated acidities (gas phase, 298.15 K, from a machine-learned potential, ±2 kJ/mol)

### COC(=O)c1c[nH]c(C#N)n1

ion formed	atom	deprotonation enthalpy (kJ/mol)
COC(=O)c1c[n-]c(C#N)n1	N	1339

### COC(=O)c1c[nH]c(C(=O)O)n1

ion formed	atom	deprotonation enthalpy (kJ/mol)
COC(=O)c1c[n-]c(C(=O)O)n1	N	1361
COC(=O)c1c[nH]c(C(=O)[O-])n1	O	1390

### COC(=O)c1c[nH]c(C(C)(C)C)n1

ion formed	atom	deprotonation enthalpy (kJ/mol)
COC(=O)c1c[n-]c(C(C)(C)C)n1	N	1411

### COC(=O)c1c[nH]c(C(F)(F)F)n1

ion formed	atom	deprotonation enthalpy (kJ/mol)
COC(=O)c1c[n-]c(C(F)(F)F)n1	N	1360

### COC(=O)c1c[nH]c(C2CC2)n1

ion formed	atom	deprotonation enthalpy (kJ/mol)
COC(=O)c1c[n-]c(C2CC2)n1	N	1413

### COC(=O)c1c[nH]c(C=O)n1

ion formed	atom	deprotonation enthalpy (kJ/mol)
COC(=O)c1c[n-]c(C=O)n1	N	1379

### COC(=O)c1c[nH]c(CN)n1

ion formed	atom	deprotonation enthalpy (kJ/mol)
COC(=O)c1c[n-]c(CN)n1	N	1413

### COC(=O)c1c[nH]c(CO)n1

ion formed	atom	deprotonation enthalpy (kJ/mol)
COC(=O)c1c[n-]c(CO)n1	N	1386
COC(=O)c1c[nH]c(C[O-])n1	O	1480

### COC(=O)c1c[nH]c(Cc2ccccc2)n1

ion formed	atom	deprotonation enthalpy (kJ/mol)
COC(=O)c1c[n-]c(Cc2ccccc2)n1	N	1407

### COC(=O)c1c[nH]c(F)n1

ion formed	atom	deprotonation enthalpy (kJ/mol)
COC(=O)c1c[n-]c(F)n1	N	1374

### COC(=O)c1c[nH]c(N(C)C)n1

ion formed	atom	deprotonation enthalpy (kJ/mol)
COC(=O)c1c[n-]c(N(C)C)n1	N	1409

### COC(=O)c1c[nH]c(N)n1

ion formed	atom	deprotonation enthalpy (kJ/mol)
COC(=O)c1c[n-]c(N)n1	N	1413
COC(=O)c1c[nH]c([NH-])n1	N	1485